Binding of pairs of molecules (calculated, isolated molecules, best geometry found, against the relaxed molecules far apart, from a machine-learned potential, ±0.004 eV)

| pair | energy gained on contact (eV) |
| --- | --- |
| NC(=O)CC=S with Nc1ccccc1 | 0.419 |
| NC(=S)NO with Nc1ccccc1 | 0.478 |
| NC(=S)NCCl with Oc1ccccc1 | 0.465 |
| C/C(O)=C/C#N with FC(F)F | 0.168 |
| C[S@@](=O)CCBr with c1ccoc1 | 0.223 |
| O=[N+]([O-])CP with O=c1cc[nH]c(=O)[nH]1 | 0.408 |
| C#CC(F)(F)F with c1ccncc1 | 0.245 |
| CCS(C)(=O)=O with c1ccoc1 | 0.230 |
| CC(N)=O with Clc1ccccc1 | 0.203 |
| O=C[O-] with Nc1ccccc1 | 0.864 |
| O=C(O)/C=C/P with CN | 0.551 |
| O=C(Cl)CS with CNC(C)=O | 0.231 |

25
NC(=O)CC=S and Nc1ccccc1, energy gained on contact 0.419 eV
N -0.0050 -0.8363 2.1028
C -1.3317 -0.7405 1.8905
O -1.8989 0.3093 1.6236
C -2.1058 -2.0497 1.9647
C -2.4744 -2.4498 0.5687
S -1.9470 -3.7778 -0.1804
H 0.5615 -0.0165 1.9108
H 0.4283 -1.7365 2.1803
H -1.5356 -2.8423 2.4433
H -3.0134 -1.8452 2.5338
H -3.1201 -1.7445 0.0501
N 0.6504 1.8312 0.9692
C 0.9679 1.4998 -0.3600
C 0.0624 0.7782 -1.1401
C 0.4119 0.3788 -2.4242
C 1.6592 0.6954 -2.9514
C 2.5575 1.4212 -2.1760
C 2.2194 1.8185 -0.8887
H 1.0852 2.6832 1.2858
H -0.3452 1.8297 1.1551
H -0.9128 0.5416 -0.7344
H -0.2994 -0.1809 -3.0156
H 1.9269 0.3830 -3.9500
H 3.5304 1.6775 -2.5718
H 2.9281 2.3725 -0.2863

23
NC(=S)NO and Nc1ccccc1, energy gained on contact 0.478 eV
N 0.6898 2.8381 1.4465
C 1.4562 2.1510 0.5865
S 3.0014 1.6227 0.9369
N 0.9000 1.8986 -0.6216
O -0.4870 2.0392 -0.7492
H -0.1810 3.2285 1.1314
H 1.1260 3.1660 2.2869
H 1.2873 1.1221 -1.1486
H -0.8563 1.2243 -0.3709
N 1.6245 -0.9519 -1.0665
C 0.3533 -1.2397 -0.5641
C -0.6063 -1.8519 -1.3757
C -1.9022 -2.0347 -0.9140
C -2.2716 -1.6036 0.3571
C -1.3164 -1.0011 1.1691
C -0.0106 -0.8231 0.7207
H 2.3220 -0.7259 -0.3695
H 1.9642 -1.5944 -1.7624
H -0.3344 -2.1709 -2.3735
H -2.6303 -2.5099 -1.5562
H -3.2830 -1.7414 0.7092
H -1.5797 -0.6740 2.1655
H 0.7341 -0.3681 1.3624

24
NC(=S)NCCl and Oc1ccccc1, energy gained on contact 0.465 eV
N 1.3814 -1.4740 0.1336
C 0.9366 -1.6126 -1.1357
S 0.5480 -3.0828 -1.7910
N 0.8942 -0.4348 -1.8355
C 0.3094 -0.3265 -3.1072
Cl -1.4900 0.0305 -3.0476
H 1.2885 -0.5894 0.6106
H 1.3196 -2.3010 0.6987
H 1.0396 0.4249 -1.3297
H 0.3900 -1.2694 -3.6335
H 0.7322 0.5034 -3.6586
O -0.5150 2.0858 -0.7283
C -0.5555 1.3897 0.4439
C -1.4879 0.3836 0.6839
C -1.4481 -0.3136 1.8860
C -0.4895 -0.0148 2.8486
C 0.4344 0.9967 2.6012
C 0.4084 1.6994 1.4008
H -1.1374 1.6922 -1.3541
H -2.2223 0.1374 -0.0712
H -2.1684 -1.0994 2.0637
H -0.4646 -0.5592 3.7810
H 1.1797 1.2441 3.3440
H 1.1167 2.4899 1.1962